# Tautomers, calculated (gas phase, 298.15 K, ±0.02 to 0.04 eV)

{"tautomer_a": "COC(O)=C1CC(N(C)C)C(=C(O)CN=C(C)O)CN1", "tautomer_b": "COC(=O)C1CC(N(C)C)C(C(=O)CNC(C)=O)CN1", "delta_h_a_to_b_ev": -2.027, "delta_g_a_to_b_ev": -2.098}
{"tautomer_a": "COC(=O)C1CC(N(C)C)C(C(O)=CNC(C)=O)CN1", "tautomer_b": "COC(=O)C1CC(N(C)C)C(C(=O)CNC(C)=O)CN1", "delta_h_a_to_b_ev": -0.353, "delta_g_a_to_b_ev": -0.401}
{"tautomer_a": "C=C(O)NCC(=O)C1CNC(C(=O)OC)CC1N(C)C", "tautomer_b": "COC(=O)C1CC(N(C)C)C(C(=O)CNC(C)=O)CN1", "delta_h_a_to_b_ev": -1.169, "delta_g_a_to_b_ev": -1.222}
{"tautomer_a": "C=C(O)NC=C(O)C1CNC(=C(O)OC)CC1N(C)C", "tautomer_b": "COC(=O)C1CC(N(C)C)C(C(=O)CNC(C)=O)CN1", "delta_h_a_to_b_ev": -2.448, "delta_g_a_to_b_ev": -2.504}
{"tautomer_a": "COc1nnc2nnccc2c1SC1CC1N=C(O)c1nnco1", "tautomer_b": "COc1nnc2nnccc2c1SC1CC1NC(=O)c1nnco1", "delta_h_a_to_b_ev": -0.682, "delta_g_a_to_b_ev": -0.677}
{"tautomer_a": "CC(C)C(=N)C(O)NCC=O", "tautomer_b": "CC(C)C(N)C(=O)NCC=O", "delta_h_a_to_b_ev": -0.980, "delta_g_a_to_b_ev": -1.002}
{"tautomer_a": "CC(C)C(=N)C(O)NC=CO", "tautomer_b": "CC(C)C(N)C(=O)NCC=O", "delta_h_a_to_b_ev": -1.310, "delta_g_a_to_b_ev": -1.308}
{"tautomer_a": "CC(C)=C(N)C(O)NCC=O", "tautomer_b": "CC(C)C(N)C(=O)NCC=O", "delta_h_a_to_b_ev": -1.131, "delta_g_a_to_b_ev": -1.110}
{"tautomer_a": "CC(C)C(N)C(O)=NC=CO", "tautomer_b": "CC(C)C(N)C(=O)NCC=O", "delta_h_a_to_b_ev": -0.630, "delta_g_a_to_b_ev": -0.670}
{"tautomer_a": "NCC1C=C(O)N(Cl)CC1", "tautomer_b": "NCC1CCN(Cl)C(=O)C1", "delta_h_a_to_b_ev": -0.786, "delta_g_a_to_b_ev": -0.802}
{"tautomer_a": "CC(C)COC(O)C(O)=C1CC1", "tautomer_b": "CC(C)COC(=O)C(O)C1CC1", "delta_h_a_to_b_ev": -1.567, "delta_g_a_to_b_ev": -1.528}
{"tautomer_a": "CC(C)COC(O)C(=O)C1CC1", "tautomer_b": "CC(C)COC(=O)C(O)C1CC1", "delta_h_a_to_b_ev": -0.508, "delta_g_a_to_b_ev": -0.486}
{"tautomer_a": "CC(C)COC(O)=C(O)C1CC1", "tautomer_b": "CC(C)COC(=O)C(O)C1CC1", "delta_h_a_to_b_ev": -1.165, "delta_g_a_to_b_ev": -1.158}
{"tautomer_a": "COC=C(O)N=Cc1cccs1", "tautomer_b": "COCC(=O)N=Cc1cccs1", "delta_h_a_to_b_ev": -0.355, "delta_g_a_to_b_ev": -0.346}
{"tautomer_a": "COC(=O)c1cc([NH+]([O-])O)oc1O", "tautomer_b": "COC(=O)C1CC([N+](=O)[O-])OC1=O", "delta_h_a_to_b_ev": -1.641, "delta_g_a_to_b_ev": -1.643}
{"tautomer_a": "COC(=O)C1C=C([NH+]([O-])O)OC1=O", "tautomer_b": "COC(=O)C1CC([N+](=O)[O-])OC1=O", "delta_h_a_to_b_ev": -1.763, "delta_g_a_to_b_ev": -1.740}
{"tautomer_a": "COC(O)=C1CC(=[N+]([O-])O)OC1=O", "tautomer_b": "COC(=O)C1CC([N+](=O)[O-])OC1=O", "delta_h_a_to_b_ev": -1.084, "delta_g_a_to_b_ev": -1.104}
{"tautomer_a": "COC(=O)C1CC(=[N+]([O-])O)OC1=O", "tautomer_b": "COC(=O)C1CC([N+](=O)[O-])OC1=O", "delta_h_a_to_b_ev": -0.740, "delta_g_a_to_b_ev": -0.731}
{"tautomer_a": "Cc1cccc(C(O)=NCC(F)(F)F)c1", "tautomer_b": "Cc1cccc(C(=O)NCC(F)(F)F)c1", "delta_h_a_to_b_ev": -0.585, "delta_g_a_to_b_ev": -0.582}